## Geometry (calculated, isolated molecules, Å, at the energy minimum)

### C[C@H](c1ccncc1)[C@H](c1nc[nH]n1)[C@@]12CCCS[C@H]1SCC2, C17H22N4S2

Rotational constants (GHz): 0.271, 0.229, 0.181

45
C[C@H](c1ccncc1)[C@H](c1nc[nH]n1)[C@@]12CCCS[C@H]1SCC2
H -1.9830 -1.5605 -1.4025
C -0.1683 0.1004 -0.0016
C -1.4362 -2.0956 -0.6296
H -0.8290 1.7491 -3.0153
C -0.0971 -1.4308 -0.3096
H 0.5636 -1.5481 -1.1652
H -0.0141 3.2201 -1.4846
C -0.1764 -0.2817 -3.2696
H 2.9887 3.0063 0.8778
H 2.5576 3.4985 -0.7604
H 3.6052 -3.4290 1.7000
H -0.5463 -1.2666 -2.9974
C -0.1346 2.5315 -0.6428
N -1.3713 0.7077 2.0592
H -4.4767 1.0524 1.2210
H -1.1514 2.6704 -0.2738
C -0.0308 -2.4194 2.0473
H 0.6523 0.2892 0.6897
H 0.2164 -3.2645 4.0044
N -2.6660 0.9767 2.3440
S 1.6310 -0.2443 -2.9847
C 0.0516 1.0969 -1.1803
N 1.9726 -3.4046 2.9483
C 0.6917 -3.0423 3.0571
H 2.4767 -2.3052 -0.1953
S 2.7969 1.1327 -0.5470
H 0.6901 2.3032 1.3481
C -0.8107 0.8318 -2.4221
H -2.9387 1.2088 3.2813
H -1.0649 -2.1576 2.2204
C 1.9333 -2.5053 0.7191
C -1.4095 0.4488 0.7606
C 1.4798 1.0917 -1.7714
H -2.0840 -2.1361 0.2446
C 0.5959 -2.1350 0.8356
H -1.2623 -3.1183 -0.9637
N -2.6607 0.5470 0.2101
C 2.3295 2.7898 0.0387
C 0.8659 2.9069 0.4576
C -3.4149 0.8784 1.2358
H -0.3650 -0.1255 -4.3287
H -1.8386 0.5929 -2.1536
C 2.5678 -3.1313 1.7847
H 0.6843 3.9457 0.7453
H 1.5798 2.0248 -2.3314

### C[C@H](c1ccncc1)[C@@H](c1nc[nH]n1)[C@]12CCCS[C@@H]1SCC2, C17H22N4S2

Rotational constants (GHz): 0.385, 0.196, 0.163

45
C[C@H](c1ccncc1)[C@@H](c1nc[nH]n1)[C@]12CCCS[C@@H]1SCC2
C -1.6012 1.3802 -2.6093
C 1.6890 -0.8402 1.3201
H 2.7380 1.3759 -0.1097
H -2.0493 -0.5272 -1.6984
N -0.2590 -2.0316 -0.6316
C 0.1430 0.4513 -0.3029
C -2.0269 0.0698 1.0667
C 1.1564 -1.6350 2.3299
H -3.0914 -0.0265 0.8455
C -1.8746 0.8813 2.3729
C 1.7204 -2.8746 2.6049
H 0.5457 1.2030 -0.9816
C 0.3026 -0.8485 -1.0267
H -2.7204 2.4313 0.0333
H 4.1521 -3.0069 0.4744
S -0.8290 3.4570 -0.8916
C 2.1394 1.5700 0.7810
H -1.1266 0.4570 3.0397
H 0.0169 -3.9504 -1.5348
H 1.6653 2.5425 0.6581
H 1.5227 -2.6411 -3.1608
N 1.0796 -0.9459 -2.0940
H -2.8164 0.9272 2.9142
H -3.1668 0.7510 -1.2747
N 2.7717 -3.3743 1.9521
H -0.5683 1.1223 -2.8453
H 0.4705 0.7925 1.8238
H -2.1943 1.1372 -3.4945
H 2.8057 1.6109 1.6422
C -1.7155 2.8825 -2.3699
S -1.3465 2.5811 1.9517
C -2.1078 0.5298 -1.4397
C -1.6493 2.2826 0.1972
N 1.0149 -2.2670 -2.3810
H 3.2753 -0.7918 -0.1453
H -1.2935 3.4420 -3.2034
H 1.3038 -3.5004 3.3842
C 0.2173 -2.8935 -1.5034
H 0.2959 -1.3033 2.8956
H -1.6283 -0.9379 1.1759
C 2.8010 -1.3495 0.6496
H -2.7625 3.1748 -2.2651
C -1.3629 0.7985 -0.1149
C 1.0706 0.4952 0.9713
C 3.2929 -2.6011 0.9942

### C[C@H](c1ccncc1)[C@@H](c1ncsc1O)S(C)(=O)=O, C12H14N2O3S2

Rotational constants (GHz): 0.390, 0.348, 0.253

33
C[C@H](c1ccncc1)[C@@H](c1ncsc1O)S(C)(=O)=O
H -1.5126 1.2007 -0.8905
O 2.3637 1.7748 -1.2840
H 0.8494 -2.2041 1.2864
H 2.5392 -1.8181 0.9965
S 1.1165 1.1628 -1.6349
C 1.2113 0.5867 -3.2992
H -0.9710 -1.2324 2.1137
C 1.6178 -1.4485 1.4445
C 0.0348 1.9526 1.6407
C 0.9405 -0.3498 -0.6860
N -0.1539 -2.4374 -1.3453
C 0.0880 0.5642 1.5455
O -2.1837 0.5055 -0.7438
H -1.0932 3.6280 2.3673
O -0.0885 1.9554 -1.5212
H 1.7745 -1.3317 2.5154
N -2.0420 1.8687 2.8480
C -0.3147 -1.1034 -1.0136
C -1.6234 -0.6797 -0.9919
H 0.8128 2.5654 1.2052
C -1.9788 0.5389 2.7642
H 1.7649 -0.9589 -1.0659
C -0.9485 -0.1522 2.1374
C -1.2982 -3.0136 -1.5461
C 1.2277 -0.1104 0.8200
C -1.0375 2.5498 2.2905
H -2.7956 -0.0050 3.2215
H 2.1017 -0.0250 -3.4125
H 1.2800 1.4824 -3.9122
H 2.0905 0.5570 0.8645
S -2.6755 -1.9938 -1.3816
H -1.4065 -4.0566 -1.7978
H 0.3099 0.0278 -3.5347

### C[C@H](c1ccncc1)[C@H]1CC[C@H]2CCN[C@@H]2C1, C15H22N2

Rotational constants (GHz): 0.641, 0.409, 0.327

39
C[C@H](c1ccncc1)[C@H]1CC[C@H]2CCN[C@@H]2C1
H -2.8120 -1.1277 -1.9966
C 0.6326 2.0573 -0.0400
H 1.1296 -1.2513 0.3026
H -0.1867 2.7811 -0.0865
H 2.0307 3.5411 0.6997
H -1.1898 -0.4797 0.3111
H 2.1906 -0.4281 3.6242
H -0.3730 -1.7760 -2.2876
H -3.0352 -3.2258 -1.3376
N -2.6272 -1.1797 -1.0008
H 1.5540 -0.1891 -2.5234
C -0.7941 0.7598 3.2314
C -0.6960 1.4005 2.0027
C 1.0844 -1.3284 -0.7854
C 1.3735 0.0969 3.1455
C -0.3237 -1.7075 -1.1920
C 1.9355 2.8513 -0.1379
H -1.5586 1.9094 1.5923
H -0.6414 -3.0695 0.4462
C -1.2978 -0.6177 -0.7700
C 1.5680 0.7089 1.9135
H -2.9443 -2.7639 0.3542
H 1.9536 3.4280 -1.0624
C -2.4930 -2.6074 -0.6245
C -1.0131 0.6825 -1.4845
H -1.1836 0.5171 -2.5545
C 0.5070 1.3734 1.3006
H 2.8121 2.2052 -0.1352
H 1.8088 -2.0896 -1.0826
C -0.9754 -2.9453 -0.5857
H 2.5404 0.6535 1.4444
C 1.4554 0.0038 -1.4511
H -1.7289 0.7722 3.7774
H -0.7379 -3.8616 -1.1237
H 2.4421 0.3298 -1.1175
H -1.7073 1.4657 -1.1711
H 0.6434 1.8474 -2.1156
N 0.2156 0.1059 3.8110
C 0.4418 1.1576 -1.2904

### C[C@H](c1ccncc1)[C@H]1CC[C@@H]2CCN[C@H]2C1, C15H22N2

Rotational constants (GHz): 1.199, 0.222, 0.204

39
C[C@H](c1ccncc1)[C@H]1CC[C@@H]2CCN[C@H]2C1
H -2.4335 -2.3885 -4.1304
N -2.5665 -1.6438 -2.1563
C -0.2137 0.0121 0.3823
H -0.1240 2.4444 2.1920
H -0.4272 -1.1727 -4.6025
C -1.0307 -0.7071 -3.8250
C 0.9933 0.0675 -0.5647
H 4.4327 1.1692 3.3320
H 0.7630 -1.2363 1.8154
N 3.0770 2.7059 3.1940
C -2.3910 -1.4318 -3.6129
C 1.2317 0.7646 2.2998
C -1.6066 -0.7313 -1.5396
H -3.2117 -0.8211 -3.9866
H 1.6806 0.8464 -0.2322
H 0.0793 -1.7529 -2.3127
C -1.2531 -1.0108 -0.0979
H -2.2771 -2.5894 -1.9326
C 2.5393 0.4300 2.6348
C -0.3844 -0.7663 -2.4461
C 3.4125 1.4206 3.0706
H -2.1500 -0.9746 0.5197
C 0.8753 2.1065 2.4309
H 1.5087 0.2741 -2.6541
H -1.1959 0.3331 -4.1115
H -0.5499 -0.4759 3.8287
H -1.5348 0.5363 2.7744
C 1.8186 3.0233 2.8735
H -2.0360 0.2784 -1.6000
C -0.9226 -0.3659 2.8112
H -1.5625 -1.2178 2.5923
H 1.5358 -0.8819 -0.4845
C 0.6136 0.2939 -2.0298
C 0.2435 -0.2723 1.8249
H 2.8813 -0.5936 2.5556
H -0.8342 -2.0216 -0.0140
H -0.6960 0.9979 0.3734
H 1.5533 4.0680 2.9770
H 0.1618 1.2838 -2.1490